Calculated positions (bohr) and forces (hartree/bohr, ±0.00018), a distorted molecule. Atoms in the order of the SMILES, hydrogens last

**C=CS[C@@H](C=C)N(C)C**

Energy above the relaxed shape: 0.2260 hartree

22
positions, forces
C -5.394 0.561 -2.819 -0.1718 0.0537 -0.2466
C -4.016 0.103 -1.116 0.1559 -0.0063 0.1864
S -2.213 2.807 0.326 -0.0469 -0.0151 -0.0110
C 0.016 1.181 2.175 0.0513 -0.0438 -0.1493
C -0.635 -1.206 3.139 -0.1439 0.0070 0.0955
C 0.320 -3.374 3.654 0.0762 -0.0589 -0.0499
N 2.384 0.713 0.382 0.0289 -0.0541 -0.0059
C 3.987 2.856 -0.399 -0.0533 -0.0480 0.1430
C 2.035 -0.997 -1.838 0.0995 0.2180 -0.0758
H -6.382 -1.075 -4.072 0.0197 0.0420 0.0364
H -5.627 2.635 -3.722 0.0040 -0.0519 0.0231
H -3.697 -1.698 -0.278 0.0050 -0.0092 0.0053
H 0.843 2.452 3.214 0.0342 0.0669 0.0781
H -2.712 -1.188 4.202 0.0447 0.0140 -0.0265
H -0.474 -5.060 4.582 -0.0010 0.0203 -0.0044
H 2.036 -3.638 2.398 -0.0067 -0.0105 0.0296
H 2.981 3.827 -1.599 -0.0427 0.0779 -0.0595
H 5.708 2.450 -0.861 0.0950 -0.0489 -0.0590
H 4.742 3.418 1.480 -0.0261 0.0356 -0.0046
H 0.942 -2.289 -1.575 -0.1216 -0.1599 0.0354
H 0.991 0.349 -3.386 0.0132 -0.0295 0.0247
H 3.758 -1.451 -3.051 -0.0138 0.0007 0.0349